Electron affinities of radicals (computed, gas phase, 298.15 K, ±0.5 kcal/mol)

| radical | anion | electron affinity (kcal/mol) |
| --- | --- | --- |
| C[Si](C)(C)C([CH]C#N)C=O | C[Si](C)(C)C(C=O)[CH-]C#N | 42.9 |
| C[C](C=O)c1ccc(C)cc1 | Cc1ccc([C-](C)C=O)cc1 | 44.9 |
| N#C[CH]C(C=O)CC1CC1 | N#C[CH-]C(C=O)CC1CC1 | 45.0 |
| Cc1ccc([C](C=O)CC2CCC2)cc1 | Cc1ccc([C-](C=O)CC2CCC2)cc1 | 46.8 |
| C[Si](C)(C)C(C=O)CCC[O] | C[Si](C)(C)C(C=O)CCC[O-] | 50.5 |
| N#CC[C](C=O)CC1CC1 | N#CC[C-](C=O)CC1CC1 | 52.9 |
| N#C[CH]C(C=O)COC(F)(F)F | N#C[CH-]C(C=O)COC(F)(F)F | 53.9 |
| C[Si](C)(C)[C](C=O)CCCO | C[Si](C)(C)[C-](C=O)CCCO | 62.1 |
| C[Si](C)(C)[C](C=O)CC#N | C[Si](C)(C)[C-](C=O)CC#N | 62.2 |
| N#CC[C](C=O)COC(F)(F)F | N#CC[C-](C=O)COC(F)(F)F | 71.7 |
| N#C[C](C=O)CF | N#C[C-](C=O)CF | 76.3 |
| N#C[C](C=O)COC(F)(F)F | N#C[C-](C=O)COC(F)(F)F | 81.1 |